## Reaction energies, computed (isolated molecules, 298.15 K, from a machine-learned potential, ±0.6 kcal/mol)

reaction: type; ΔH (kcal/mol); Gibbs energy of reaction (kcal/mol)
- ON=Cc1ccns1 + O[N+](=O)[O-] -> O=[N+]([O-])c1cc(C=NO)sn1 + O: nitration of the aromatic ring with nitric acid; -25.8; -24.6
- ON=Cc1ccns1 + ClCl -> ON=Cc1cc(Cl)ns1 + Cl: chlorination of the aromatic ring; -28.7; -28.2
- ON=Cc1ccns1 + O[N+](=O)[O-] -> O=[N+]([O-])c1cnsc1C=NO + O: nitration of the aromatic ring with nitric acid; -24.9; -23.5
- ON=Cc1ccns1 + ClCl -> ON=Cc1sncc1Cl + Cl: chlorination of the aromatic ring; -27.0; -26.5
- ON=Cc1ccoc1 + O[N+](=O)[O-] -> O=[N+]([O-])c1cc(C=NO)co1 + O: nitration of the aromatic ring with nitric acid; -24.4; -23.2
- ON=Cc1ccoc1 + C -> C=NO + Cc1ccoc1: exchange of groups with methane; 8.6; 6.3
- ON=Cc1ccoc1 + ClCl -> ON=Cc1coc(Cl)c1 + Cl: chlorination of the aromatic ring; -26.1; -25.7
- ON=Cc1ccoc1 + O[N+](=O)[O-] -> O=[N+]([O-])c1cocc1C=NO + O: nitration of the aromatic ring with nitric acid; -25.6; -24.2